## Bond dissociation enthalpies of CCNS(=O)(=O)CN, calculated (isolated molecules, 298.15 K, machine-learned potential, ±1.9 kJ/mol)

bond	radicals formed	bond dissociation enthalpy (kJ/mol)
C-S	CCN[S](=O)=O + [CH2]N	288
N-S	CC[NH] + NC[S](=O)=O	305
C-C	[CH3] + [CH2]NS(=O)(=O)CN	360
C-N	[CH2]C + [NH]S(=O)(=O)CN	371
C-N	[CH2]S(=O)(=O)NCC + [NH2]	377
C-H	CCNS(=O)(=O)[CH]N + [H]	383
C-H	C[CH]NS(=O)(=O)CN + [H]	398
N-H	CC[N]S(=O)(=O)CN + [H]	423
C-H	[CH2]CNS(=O)(=O)CN + [H]	428
N-H	CCNS(=O)(=O)C[NH] + [H]	432